# Computed isomers (isolated molecules, 298.15 K)

## C8H8BrNO3 (±2 kJ/mol)

isomer: relative enthalpy (kJ/mol)
O=[N+]([O-])c1ccc(COCBr)cc1: 239.4
COC(=O)c1c(OC)ccnc1Br: 0.0
COc1ccc(N(Br)C(=O)O)cc1: 21.7
C=C(C(=O)OC)c1occ(Br)c1N: 40.7
O=[N+]([O-])c1ccc([C@@H](Br)CO)cc1: 201.6

## C9H17NO3S2 (±1 kJ/mol)

CO[C@@]1(S(C)(=O)=O)SCN[C@@H]2CCC[C@@H]21: 0.1
CO[C@@]1(S(C)(=O)=O)SCN[C@@H]2CCC[C@H]21: 7.1
CO[C@@]1(S(C)(=O)=O)SCN[C@H]2CCC[C@@H]21: 0.0
CO[C@@]1(S(C)(=O)=O)SCN[C@H]2CCC[C@H]21: 4.9

## C8H14FO3P (±1 kJ/mol)

CP(C)[C@@]1(F)CCO[C@H]1CC(=O)O: 2.8
CP(C)[C@@]1(F)CCO[C@@H]1CC(=O)O: 0.0

## C3H7NO3 (±1.4 kJ/mol)

C[C@@H](O)C[N+](=O)[O-]: 0.0
NC[C@@H]1OCOO1: 58.3
C[C@@H](CO)ON=O: 9.4
NC[C@@H]1COOO1: 267.1